Geometry (calculated, gas phase, Å, at the energy minimum)

15
C5H6FNO2
C -0.138 -1.175 -0.001
F 1.739 1.877 -0.105
H 0.943 -3.062 0.350
N -1.284 1.041 -0.090
C 0.699 1.193 -0.661
H -2.231 1.010 0.247
O -0.950 3.003 -1.365
H 0.200 0.450 1.346
H 1.040 0.701 -1.571
H -0.393 -1.432 -1.025
C -0.093 0.284 0.308
O -0.780 -1.988 0.981
C -0.618 1.987 -0.826
H 1.236 -1.761 1.616
C 0.631 -2.127 0.796
SMILES: O=C1N[C@@H]([C@H]2CO2)[C@@H]1F

18
C5H9NO2Si
Si 1.851 -0.494 -0.850
O -1.156 0.872 2.199
C 0.163 0.186 -1.320
H 2.475 -1.077 -2.049
H 2.700 0.602 -0.339
C -0.743 0.854 -0.238
H 0.239 0.770 -2.237
H -2.576 -0.440 -0.023
H 0.517 1.799 1.289
C -0.193 0.989 1.151
C -0.145 -0.138 2.078
O -1.156 -1.846 -2.081
C -0.958 -0.866 -1.415
N -1.669 -0.255 -0.419
H 0.594 -0.138 2.869
H -0.506 -1.104 1.753
H 1.717 -1.525 0.194
H -1.155 1.811 -0.562
SMILES: O=C1N[C@@H]([C@@H]2CO2)[C@H]1[SiH3]

18
C5H9NO2Si
H -1.993 1.716 -0.697
C -0.352 0.180 -0.452
H 2.321 -0.471 -2.622
H 1.121 0.584 1.175
C 1.317 -0.593 -2.241
C 0.709 0.481 -1.459
C 0.094 0.244 1.038
O -1.319 2.091 2.057
H 1.275 1.390 -1.281
H 0.985 -1.611 -2.083
O 0.340 0.275 -2.823
N -1.251 1.296 -0.163
Si -0.284 -1.261 2.088
H -1.698 -1.625 1.877
H -0.879 -0.733 -0.738
H 0.573 -2.382 1.651
C -0.925 1.391 1.164
H -0.034 -0.972 3.509
SMILES: O=C1N[C@@H]([C@H]2CO2)[C@@H]1[SiH3]